# Electron affinities of radicals (computed, gas phase, 298.15 K, from a machine-learned potential, ±1.8 kJ/mol)

radical: anion; electron affinity (kJ/mol)
N#CC1=C[N]N=N1: N#Cc1c[n-]nn1; 425.3